# Enthalpies of homolysis (computed, gas phase, 298.15 K, ±0.02 eV)

## CSC1CC(N)C(=O)O1

{"bond": "C-S", "radicals_formed": "C[S] + NC1C[CH]OC1=O", "enthalpy_of_homolysis_ev": 3.147}
{"bond": "C-S", "radicals_formed": "methyl radical ([CH3]) + NC1CC([S])OC1=O", "enthalpy_of_homolysis_ev": 3.304}
{"bond": "C-H", "radicals_formed": "CSC1C[C](N)C(=O)O1 + hydrogen atom ([H])", "enthalpy_of_homolysis_ev": 3.501}
{"bond": "C-N", "radicals_formed": "CSC1C[CH]C(=O)O1 + amino radical ([NH2])", "enthalpy_of_homolysis_ev": 3.535}
{"bond": "C-H", "radicals_formed": "CS[C]1CC(N)C(=O)O1 + hydrogen atom ([H])", "enthalpy_of_homolysis_ev": 4.059}
{"bond": "C-H", "radicals_formed": "[CH2]SC1CC(N)C(=O)O1 + hydrogen atom ([H])", "enthalpy_of_homolysis_ev": 4.140}
{"bond": "C-H", "radicals_formed": "CSC1[CH]C(N)C(=O)O1 + hydrogen atom ([H])", "enthalpy_of_homolysis_ev": 4.328}
{"bond": "N-H", "radicals_formed": "CSC1CC([NH])C(=O)O1 + hydrogen atom ([H])", "enthalpy_of_homolysis_ev": 4.361}

## CCC(OC)OC

{"bond": "C-O", "radicals_formed": "CCC([O])OC + methyl radical ([CH3])", "enthalpy_of_homolysis_ev": 3.578}
{"bond": "C-C", "radicals_formed": "ethyl radical ([CH2]C) + CO[CH]OC", "enthalpy_of_homolysis_ev": 3.834}
{"bond": "C-O", "radicals_formed": "CC[CH]OC + methoxy radical (C[O])", "enthalpy_of_homolysis_ev": 3.867}
{"bond": "C-C", "radicals_formed": "methyl radical ([CH3]) + [CH2]C(OC)OC", "enthalpy_of_homolysis_ev": 3.942}
{"bond": "C-H", "radicals_formed": "CC[C](OC)OC + hydrogen atom ([H])", "enthalpy_of_homolysis_ev": 4.184}
{"bond": "C-H", "radicals_formed": "[CH2]OC(CC)OC + hydrogen atom ([H])", "enthalpy_of_homolysis_ev": 4.206}
{"bond": "C-H", "radicals_formed": "C[CH]C(OC)OC + hydrogen atom ([H])", "enthalpy_of_homolysis_ev": 4.315}
{"bond": "C-H", "radicals_formed": "[CH2]CC(OC)OC + hydrogen atom ([H])", "enthalpy_of_homolysis_ev": 4.391}